**Computed conformers (gas phase, atoms numbered as in the SMILES, hydrogens last, machine-learned potential, ±0.4 kJ/mol)**

CC[C@@]1(NC(=O)C2CCC2)CO[C@H](NC(C)=O)C[C@@H](OC)C1:

conformer  shape                                                                                                                         relative energy (kJ/mol)
1          C1-C2-C3-N4 -66°; C2-C3-N4-C5 178°; C3-N4-C5-O6 0°; N4-C5-C7-C8 -133°; O12-C13-N14-C15 67°                                    0.00
2          C1-C2-C3-N4 -166°; C2-C3-N4-C5 -61°; C3-N4-C5-O6 4°; N4-C5-C7-C8 156°; O12-C13-N14-C15 157°; hydrogen bond N4-H···O12 2.12 Å  1.26
3          C1-C2-C3-N4 66°; C2-C3-N4-C5 176°; C3-N4-C5-O6 -3°; N4-C5-C7-C8 -121°; O12-C13-N14-C15 152°                                   1.74
4          C1-C2-C3-N4 -173°; C2-C3-N4-C5 -167°; C3-N4-C5-O6 19°; N4-C5-C7-C8 -172°; O12-C13-N14-C15 86°                                 8.72
5          C1-C2-C3-N4 -173°; C2-C3-N4-C5 66°; C3-N4-C5-O6 9°; N4-C5-C7-C8 111°; O12-C13-N14-C15 68°                                     13.68

CC[C@@]1(NC(=O)CSC)C[C@@H]1C(F)(F)F:

conformer  shape                                                                                   relative energy (kJ/mol)
1          C1-C2-C3-N4 62°; C2-C3-N4-C5 77°; C3-N4-C5-O6 7°; N4-C5-C7-S8 -20°; C5-C7-S8-C9 -72°    0.00
2          C1-C2-C3-N4 63°; C2-C3-N4-C5 81°; C3-N4-C5-O6 3°; N4-C5-C7-S8 39°; C5-C7-S8-C9 66°      1.36
3          C1-C2-C3-N4 -58°; C2-C3-N4-C5 -57°; C3-N4-C5-O6 -5°; N4-C5-C7-S8 25°; C5-C7-S8-C9 74°   4.59
4          C1-C2-C3-N4 -175°; C2-C3-N4-C5 79°; C3-N4-C5-O6 8°; N4-C5-C7-S8 -17°; C5-C7-S8-C9 -74°  5.97
5          C1-C2-C3-N4 -59°; C2-C3-N4-C5 92°; C3-N4-C5-O6 6°; N4-C5-C7-S8 83°; C5-C7-S8-C9 67°     7.03

CC[C@@]1(NC(=O)c2cccnn2)S[C@H]1Cl:

conformer  shape                                                                  relative energy (kJ/mol)
1          C1-C2-C3-N4 -63°; C2-C3-N4-C5 -80°; C3-N4-C5-O6 -2°; N4-C5-C7-C8 178°  0.00
2          C1-C2-C3-N4 58°; C2-C3-N4-C5 68°; C3-N4-C5-O6 -4°; N4-C5-C7-C8 179°    1.26
3          C1-C2-C3-N4 60°; C2-C3-N4-C5 -97°; C3-N4-C5-O6 -1°; N4-C5-C7-C8 179°   1.38
4          C1-C2-C3-N4 -61°; C2-C3-N4-C5 92°; C3-N4-C5-O6 -5°; N4-C5-C7-C8 179°   6.26
5          C1-C2-C3-N4 -148°; C2-C3-N4-C5 69°; C3-N4-C5-O6 -6°; N4-C5-C7-C8 176°  9.94

CC[C@@]1(NC(=O)c2cnncn2)CCS[C@@H]1Cl:

conformer  shape                                                                  relative energy (kJ/mol)
1          C1-C2-C3-N4 51°; C2-C3-N4-C5 60°; C3-N4-C5-O6 -4°; N4-C5-C7-C8 178°    0.00
2          C1-C2-C3-N4 -175°; C2-C3-N4-C5 67°; C3-N4-C5-O6 2°; N4-C5-C7-C8 -178°  1.08
3          C1-C2-C3-N4 56°; C2-C3-N4-C5 61°; C3-N4-C5-O6 5°; N4-C5-C7-C8 -179°    2.56
4          C1-C2-C3-N4 -65°; C2-C3-N4-C5 91°; C3-N4-C5-O6 -4°; N4-C5-C7-C8 -178°  8.46

CC[C@@]1(NC(=O)c2cnncn2)CCS[C@H]1Cl:

conformer  shape                                                                   relative energy (kJ/mol)
1          C1-C2-C3-N4 60°; C2-C3-N4-C5 63°; C3-N4-C5-O6 -3°; N4-C5-C7-C8 178°     0.00
2          C1-C2-C3-N4 -54°; C2-C3-N4-C5 -63°; C3-N4-C5-O6 1°; N4-C5-C7-C8 179°    3.69
3          C1-C2-C3-N4 -70°; C2-C3-N4-C5 -179°; C3-N4-C5-O6 -2°; N4-C5-C7-C8 180°  8.01
4          C1-C2-C3-N4 -146°; C2-C3-N4-C5 66°; C3-N4-C5-O6 -4°; N4-C5-C7-C8 178°   13.61

CC[C@@]1(NC(C)=O)C[C@H]1NC(=O)c1ccnc(OC)n1:

conformer  shape                                                                                         relative energy (kJ/mol)
1          C1-C2-C3-N4 56°; C2-C3-N4-C5 77°; C3-N4-C5-C6 -177°; C8-C9-N10-C11 163°; C9-N10-C11-O12 -3°   0.00
2          C1-C2-C3-N4 55°; C2-C3-N4-C5 74°; C3-N4-C5-C6 -172°; C8-C9-N10-C11 162°; C9-N10-C11-O12 -3°   0.03
3          C1-C2-C3-N4 -64°; C2-C3-N4-C5 94°; C3-N4-C5-C6 -179°; C8-C9-N10-C11 148°; C9-N10-C11-O12 -3°  1.13
4          C1-C2-C3-N4 55°; C2-C3-N4-C5 74°; C3-N4-C5-C6 -173°; C8-C9-N10-C11 161°; C9-N10-C11-O12 -4°   3.85
5          C1-C2-C3-N4 -63°; C2-C3-N4-C5 -75°; C3-N4-C5-C6 178°; C8-C9-N10-C11 -60°; C9-N10-C11-O12 3°   4.98